Computed geometry and vibrations (isolated molecules, Å, at the energy minimum)

**NS(=O)(=O)[C@H]1CC[C@@H]2CCCCO[C@@]2(C(=O)c2ccno2)N1, C13H19N3O5S**

41
NS(=O)(=O)[C@H]1CC[C@@H]2CCCCO[C@@]2(C(=O)c2ccno2)N1 C13H19N3O5S
C 0.39 0.32 1.20
O -2.91 -2.56 -1.54
C -2.37 1.78 3.09
H 3.23 -0.12 -0.25
H -0.41 -2.22 0.83
O 1.42 -0.08 1.68
H 0.92 -0.11 -2.18
H 1.96 -1.98 -0.01
H 0.37 2.84 0.44
H -3.31 2.23 3.38
H 3.65 2.29 -0.89
H 1.49 2.49 -2.38
N -1.49 1.52 4.02
N -1.06 -0.68 -0.42
C 2.64 0.42 -1.00
C -0.76 -2.08 -0.19
C 0.27 -2.63 -1.17
C 1.60 2.75 -1.32
H 1.88 3.80 -1.28
N -3.25 -2.35 0.89
H 0.47 -3.68 -0.96
H 2.56 2.02 0.44
H -2.40 1.49 0.85
H 3.16 0.29 -1.95
H -1.45 -0.57 -1.35
H 2.28 -2.09 -1.73
C -0.68 0.90 2.05
O -2.08 -4.33 0.01
C 0.25 2.64 -0.63
C 0.09 0.22 -0.31
O -0.41 0.96 3.37
C -1.92 1.41 1.81
C 1.53 -1.79 -1.00
C 1.28 -0.28 -1.16
H -2.97 -2.69 1.80
H -0.13 -2.55 -2.18
S -2.32 -2.96 -0.30
H -0.44 3.39 -1.03
C 2.66 1.91 -0.64
H -3.32 -1.34 0.85
O -0.45 1.42 -0.83

Frequencies (harmonic, cm-1): 26, 46, 57, 60, 99, 103, 110, 127, 152, 170, 191, 204, 237, 244, 257, 272, 300, 315, 339, 360, 396, 399, 408, 442, 460, 479, 508, 518, 530, 552, 573, 591, 620, 640, 647, 681, 764, 784, 792, 827, 843, 858, 876, 882, 891, 919, 920, 933, 956, 959, 974, 983, 990, 1015, 1028, 1042, 1054, 1090, 1098, 1111, 1127, 1139, 1157, 1168, 1173, 1192, 1200, 1205, 1225, 1234, 1254, 1275, 1289, 1296, 1309, 1326, 1339, 1350, 1365, 1376, 1382, 1385, 1397, 1402, 1411, 1417, 1425, 1477, 1481, 1490, 1491, 1498, 1503, 1506, 1517, 1593, 1604, 1748, 3003, 3009, 3031, 3033, 3034, 3039, 3042, 3049, 3078, 3080, 3088, 3092, 3105, 3112, 3256, 3297, 3476, 3524, 3639
Zero-point energy: 209.3 kcal/mol
Entropy at 298.15 K (vibrations below 60 cm^-1 counted as 60): 602.4 J/(mol K)
Rotational constants (GHz): 0.347, 0.242, 0.174

**NS(=O)(=O)[C@H]1CC[C@@H]2CS[C@H]2C1, C7H13NO2S2**

25
NS(=O)(=O)[C@H]1CC[C@@H]2CS[C@H]2C1 C7H13NO2S2
O 1.91 -0.93 2.84
C 1.00 0.74 0.51
C -0.80 -1.05 -0.02
S -2.54 0.06 -2.19
H -0.43 2.38 0.43
H -1.36 2.03 -3.20
H 1.55 1.17 1.35
H 1.73 0.30 -0.17
H 0.93 2.54 -0.68
N 2.02 -2.25 0.74
O 0.16 -2.63 2.35
H 2.99 -2.10 0.96
C -1.54 0.10 -0.65
H -0.19 -1.56 -0.76
H -0.54 0.01 1.84
C 0.22 1.83 -0.25
H -2.28 2.45 -1.73
C -0.60 1.10 -1.30
H -2.15 0.60 0.10
S 1.05 -1.61 1.91
H -1.46 -1.78 0.46
C 0.10 -0.39 1.04
H 0.08 0.53 -1.94
C -1.67 1.69 -2.22
H 1.80 -3.22 0.58

Frequencies (harmonic, cm-1): 60, 79, 140, 173, 209, 224, 250, 276, 290, 333, 383, 424, 432, 456, 502, 518, 535, 576, 652, 678, 741, 799, 828, 865, 883, 926, 928, 969, 994, 1030, 1063, 1076, 1090, 1129, 1133, 1150, 1165, 1173, 1197, 1221, 1257, 1262, 1290, 1313, 1327, 1337, 1354, 1380, 1393, 1403, 1413, 1492, 1497, 1502, 1510, 1594, 3014, 3026, 3034, 3037, 3045, 3057, 3068, 3089, 3113, 3121, 3148, 3538, 3650
Zero-point energy: 129.8 kcal/mol
Entropy at 298.15 K (vibrations below 60 cm^-1 counted as 60): 443.4 J/(mol K)
Rotational constants (GHz): 1.675, 0.404, 0.357